**Conformers (calculated, isolated molecules, atoms numbered as in the SMILES, hydrogens last, machine-learned potential, ±0.4 kJ/mol)**

C=Cc1cscc1C(F)(F)F

{"conformer": "1", "shape": "C1-C2-C3-C4 1°; C6-C7-C8-F9 1°", "relative_energy_kj_per_mol": 0.00}
{"conformer": "2", "shape": "C1-C2-C3-C4 179°; C6-C7-C8-F9 120°", "relative_energy_kj_per_mol": 4.14}

C=Cc1cscc1CN

{"conformer": "1", "shape": "C1-C2-C3-C4 29°; C6-C7-C8-N9 114°; C7-C8-N9-H17 -178°", "relative_energy_kj_per_mol": 0.00}
{"conformer": "2", "shape": "C1-C2-C3-C4 -28°; C6-C7-C8-N9 108°; C7-C8-N9-H17 60°", "relative_energy_kj_per_mol": 0.32}
{"conformer": "3", "shape": "C1-C2-C3-C4 172°; C6-C7-C8-N9 110°; C7-C8-N9-H17 -60°", "relative_energy_kj_per_mol": 1.27}
{"conformer": "4", "shape": "C1-C2-C3-C4 -157°; C6-C7-C8-N9 101°; C7-C8-N9-H17 -174°", "relative_energy_kj_per_mol": 1.66}
{"conformer": "5", "shape": "C1-C2-C3-C4 -174°; C6-C7-C8-N9 98°; C7-C8-N9-H17 172°", "relative_energy_kj_per_mol": 7.08}